Bond dissociation enthalpies, calculated (gas phase, 298.15 K, ±0.5 kcal/mol):

**Clc1c[nH]c2ccccc12**

bond	radicals formed	bond dissociation enthalpy (kcal/mol)
N-H	ClC1=C[N]c2ccccc21 + [H] (hydrogen atom)	88.7
C-Cl	[Cl] (chlorine atom) + [c]1c[nH]c2ccccc12	102.0
C-H	Clc1c[nH]c2c[c]ccc12 + [H] (hydrogen atom)	113.0
C-H	Clc1c[nH]c2cc[c]cc12 + [H] (hydrogen atom)	113.2
C-H	Clc1c[nH]c2[c]cccc12 + [H] (hydrogen atom)	113.6
C-H	Clc1c[nH]c2ccc[c]c12 + [H] (hydrogen atom)	114.1
C-H	Clc1[c][nH]c2ccccc12 + [H] (hydrogen atom)	120.8

**C=CC(NC=CCC)[N+](=O)[O-]**

bond	radicals formed	bond dissociation enthalpy (kcal/mol)
C-N	C=C[CH]NC=CCC + O=[N+][O-]	41.9
C-N	C=C[CH][N+](=O)[O-] + CCC=C[NH]	57.6
C-C	[CH2]C=CNC(C=C)[N+](=O)[O-] + [CH3] (methyl radical)	73.8
C-H	C=C[C](NC=CCC)[N+](=O)[O-] + [H] (hydrogen atom)	76.7
C-C	[CH]=C (vinyl radical) + CCC=CN[CH][N+](=O)[O-]	83.5
C-H	C=CC(NC=C[CH]C)[N+](=O)[O-] + [H] (hydrogen atom)	84.6
N-H	C=CC([N]C=CCC)[N+](=O)[O-] + [H] (hydrogen atom)	87.8
C-C	[CH]=CNC(C=C)[N+](=O)[O-] + [CH2]C (ethyl radical)	101.0
C-H	[CH2]CC=CNC(C=C)[N+](=O)[O-] + [H] (hydrogen atom)	101.6
C-N	C=CC([NH])[N+](=O)[O-] + [CH]=CCC	102.5
C-H	C=CC(N[C]=CCC)[N+](=O)[O-] + [H] (hydrogen atom)	108.9
C-H	C=CC(NC=[C]CC)[N+](=O)[O-] + [H] (hydrogen atom)	109.1
C-H	C=[C]C(NC=CCC)[N+](=O)[O-] + [H] (hydrogen atom)	110.9
C-H	[CH]=CC(NC=CCC)[N+](=O)[O-] + [H] (hydrogen atom)	111.7

**CNC(C)=O (N-methylacetamide)**

bond	radicals formed	bond dissociation enthalpy (kcal/mol)
C-C	CN[C]=O + [CH3] (methyl radical)	88.2
C-H	[CH2]NC(C)=O + [H] (hydrogen atom)	93.7
C-N	[CH3] (methyl radical) + CC([NH])=O	94.3
C-N	C[NH] + C[C]=O (acetyl radical)	96.0
C-H	[CH2]C(=O)NC + [H] (hydrogen atom)	98.5
N-H	C[N]C(C)=O + [H] (hydrogen atom)	106.9